# Geometry and vibrations of COC(=O)c1cccc(OCC(C)C)c1, C12H16O3, computed (gas phase, Å, at the energy minimum)

31
COC(=O)c1cccc(OCC(C)C)c1
C -0.6504 0.3584 -0.8977
H -3.5510 -0.7566 1.4057
C -0.8949 0.9365 -2.1473
H -3.3930 1.7244 1.2324
C -2.6248 -0.9240 3.3319
C 2.9827 -0.4992 -1.1405
C 5.1998 -0.8310 -1.7680
H -4.2165 1.2473 2.7215
H -3.5581 -0.9238 3.8930
H -2.3095 -1.9593 3.2012
O 3.2318 -1.0043 -0.0725
H 5.8184 -0.6388 -2.6369
H -1.8729 -0.4153 3.9379
O 3.8985 -0.3440 -2.1089
H 2.2097 0.6748 -3.4915
C -2.8034 -0.2183 1.9940
H 5.5835 -0.3056 -0.8976
C 0.6215 -0.1040 -0.5868
H -0.7236 0.2889 1.7539
H 5.1597 -1.8950 -1.5509
O -1.7148 0.2937 -0.0598
H -1.8932 1.2877 -2.3659
H -2.5352 1.7763 2.7749
C -1.5002 -0.2747 1.2248
C 1.4087 0.5896 -2.7747
C 0.1275 1.0494 -3.0727
H 0.8572 -0.5575 0.3627
H -1.1617 -1.3094 1.1168
H -0.0725 1.4997 -4.0343
C 1.6441 0.0157 -1.5320
C -3.2673 1.2185 2.1871

Vibrational wavenumbers, cm⁻¹: 34, 42, 56, 70, 109, 147, 156, 163, 206, 218, 222, 247, 254, 298, 345, 353, 402, 428, 443, 479, 528, 555, 604, 682, 694, 770, 811, 822, 855, 900, 915, 925, 936, 943, 973, 995, 996, 1013, 1036, 1080, 1103, 1141, 1169, 1178, 1186, 1195, 1214, 1224, 1275, 1288, 1308, 1326, 1339, 1362, 1382, 1408, 1420, 1434, 1472, 1486, 1496, 1496, 1498, 1508, 1511, 1516, 1521, 1530, 1640, 1652, 1774, 2998, 3030, 3031, 3038, 3054, 3066, 3101, 3106, 3118, 3132, 3148, 3179, 3192, 3208, 3230, 3233
Zero-point energy: 7.105 eV
Entropy at 298.15 K (vibrations below 60 cm^-1 counted as 60): 522.4 J/(mol K)
Rotational constants (GHz): 1.136, 0.268, 0.222